Conformers, calculated (isolated molecules, atoms numbered as in the SMILES, hydrogens last, ±0.004 eV)

N#Cc1ccc(/C=C/C=C\C=C\C2CC2)cc1:

conformer: shape, ΔE (eV)
1: C5-C6-C7-C8 -174°; C7-C8-C9-C10 -180°; C9-C10-C11-C12 -180°; C11-C12-C13-C14 -17°, 0.000
2: C5-C6-C7-C8 175°; C7-C8-C9-C10 -175°; C9-C10-C11-C12 42°; C11-C12-C13-C14 88°, 0.122

N#Cc1ccc(/C=C/C=C/C=C/C=O)cc1:

1: C5-C6-C7-C8 2°; C7-C8-C9-C10 -180°; C9-C10-C11-C12 -180°; C11-C12-C13-O14 180°, 0.000
2: C5-C6-C7-C8 -178°; C7-C8-C9-C10 -179°; C9-C10-C11-C12 -179°; C11-C12-C13-O14 0°, 0.071
3: C5-C6-C7-C8 175°; C7-C8-C9-C10 180°; C9-C10-C11-C12 6°; C11-C12-C13-O14 180°, 0.128
4: C5-C6-C7-C8 -171°; C7-C8-C9-C10 23°; C9-C10-C11-C12 -180°; C11-C12-C13-O14 180°, 0.143
5: C5-C6-C7-C8 -177°; C7-C8-C9-C10 -13°; C9-C10-C11-C12 -179°; C11-C12-C13-O14 1°, 0.220

N#Cc1ccc(/C=C/C=C/C=C\C=O)cc1:

1: C5-C6-C7-C8 176°; C7-C8-C9-C10 -180°; C9-C10-C11-C12 -179°; C11-C12-C13-O14 -1°, 0.000
2: C5-C6-C7-C8 -172°; C7-C8-C9-C10 14°; C9-C10-C11-C12 179°; C11-C12-C13-O14 0°, 0.132
3: C5-C6-C7-C8 177°; C7-C8-C9-C10 -180°; C9-C10-C11-C12 39°; C11-C12-C13-O14 -169°, 0.143
4: C5-C6-C7-C8 -169°; C7-C8-C9-C10 24°; C9-C10-C11-C12 -180°; C11-C12-C13-O14 179°, 0.147

N#Cc1ccc(/C=C/C=C\C=C/C=O)cc1:

1: C5-C6-C7-C8 180°; C7-C8-C9-C10 -180°; C9-C10-C11-C12 -180°; C11-C12-C13-O14 0°, 0.000
2: C5-C6-C7-C8 20°; C7-C8-C9-C10 176°; C9-C10-C11-C12 -49°; C11-C12-C13-O14 168°, 0.066
3: C5-C6-C7-C8 10°; C7-C8-C9-C10 38°; C9-C10-C11-C12 -168°; C11-C12-C13-O14 180°, 0.120

N#Cc1ccc(/C=C/C=C/C=C\CCO)cc1:

1: C5-C6-C7-C8 -3°; C7-C8-C9-C10 179°; C9-C10-C11-C12 179°; C11-C12-C13-C14 -95°; C12-C13-C14-O15 64°, 0.000
2: C5-C6-C7-C8 -3°; C7-C8-C9-C10 -180°; C9-C10-C11-C12 179°; C11-C12-C13-C14 -85°; C12-C13-C14-O15 -58°, 0.071
3: C5-C6-C7-C8 180°; C7-C8-C9-C10 -180°; C9-C10-C11-C12 -180°; C11-C12-C13-C14 104°; C12-C13-C14-O15 179°, 0.076
4: C5-C6-C7-C8 3°; C7-C8-C9-C10 180°; C9-C10-C11-C12 -180°; C11-C12-C13-C14 103°; C12-C13-C14-O15 174°, 0.081
5: C5-C6-C7-C8 172°; C7-C8-C9-C10 179°; C9-C10-C11-C12 178°; C11-C12-C13-C14 -21°; C12-C13-C14-O15 -57°, 0.178

N#Cc1ccc(/C=C/C=C\C=C/CCO)cc1:

1: C5-C6-C7-C8 -1°; C7-C8-C9-C10 180°; C9-C10-C11-C12 -180°; C11-C12-C13-C14 -96°; C12-C13-C14-O15 65°, 0.000
2: C5-C6-C7-C8 1°; C7-C8-C9-C10 -179°; C9-C10-C11-C12 177°; C11-C12-C13-C14 97°; C12-C13-C14-O15 -65°, 0.000
3: C5-C6-C7-C8 1°; C7-C8-C9-C10 180°; C9-C10-C11-C12 -180°; C11-C12-C13-C14 103°; C12-C13-C14-O15 180°, 0.072
4: C5-C6-C7-C8 167°; C7-C8-C9-C10 173°; C9-C10-C11-C12 -59°; C11-C12-C13-C14 137°; C12-C13-C14-O15 -65°, 0.100